Distorted molecules: calculated positions (nm), displacements from the relaxed shape (nm), forces (kJ/mol/nm, ±9) and work on the way back, half of force times distance (kJ/mol); atoms in the order of the SMILES, hydrogens last

## NC(=O)CSC(=O)CC(=O)O

atom x y z dx dy dz Fx Fy Fz work
N1 0.1325 0.0453 0.1551 -0.0019 -0.0076 -0.0176 1474 9650 1468 51.0
C2 0.1592 -0.0715 0.1864 -0.0049 0.0052 -0.0080 4719 -7191 5165 50.9
O3 0.2557 -0.1238 0.2763 0.0006 -0.0097 0.0103 -4367 3235 -4469 40.0
C4 0.0751 -0.1731 0.1190 -0.0046 0.0093 -0.0049 2378 -4760 1843 32.1
S5 -0.0789 -0.1274 0.0676 0.0001 0.0031 0.0103 -2397 1076 -660 1.9
C6 -0.0212 -0.0580 -0.0928 0.0043 0.0118 0.0071 -13865 2866 3859 -0.8
O7 0.0673 -0.0911 -0.1421 -0.0183 -0.0071 0.0020 14216 -4548 -6533 120.5
C8 -0.1324 0.0222 -0.1861 0.0000 0.0127 -0.0144 -773 -5265 4727 67.5
C9 -0.1226 0.1394 -0.1074 0.0036 -0.0140 0.0193 -4171 4538 -7340 110.1
O10 -0.0591 0.1942 -0.0300 -0.0036 -0.0018 0.0091 1752 630 3342 -11.5
O11 -0.2115 0.2381 -0.2122 -0.0007 0.0082 -0.0153 807 -6088 34 25.5
H12 0.2096 0.1346 0.2199 0.0131 0.0138 0.0071 -3110 -3465 -2573 53.4
H13 0.0420 0.0838 0.1110 -0.0221 0.0001 0.0033 2030 -996 897 21.0
H14 0.1315 -0.2180 0.0333 -0.0070 0.0044 -0.0081 -280 563 539 0.0
H15 0.0733 -0.2687 0.1952 0.0125 -0.0065 0.0000 -321 2353 -1694 9.7
H16 -0.2282 -0.0384 -0.1475 0.0041 -0.0096 0.0034 1555 1491 -1260 6.1
H17 -0.1119 0.0078 -0.2920 0.0032 0.0028 -0.0130 -7 875 356 1.1
H18 -0.2031 0.3156 -0.1712 -0.0012 -0.0043 -0.0082 361 5035 2301 20.5

Sum of the work: 598.9 kJ/mol. Energy above the relaxed shape: 708.2 kJ/mol

## CC/N=C(/C)OC

atom x y z dx dy dz Fx Fy Fz work
C1 0.2234 -0.1550 0.1445 -0.0021 -0.0010 0.0018 1540 -547 -408 1.7
C2 0.0920 -0.0954 0.1087 0.0035 0.0031 -0.0006 -2419 -1974 18 7.3
N3 0.0934 -0.0150 -0.0094 -0.0036 -0.0013 -0.0003 2811 -402 141 4.8
C4 -0.0091 0.0388 -0.0512 0.0009 -0.0008 -0.0007 -1545 831 -510 0.8
C5 -0.0106 0.1287 -0.1710 -0.0002 0.0009 0.0004 554 -325 161 0.2
O6 -0.1256 0.0170 0.0141 0.0023 -0.0002 -0.0006 -1224 640 38 1.5
C7 -0.2446 0.0820 -0.0350 0.0019 0.0039 -0.0011 -1026 -2377 346 5.8
H8 0.2632 -0.2169 0.0597 -0.0008 -0.0043 0.0003 -330 577 680 1.0
H9 0.2203 -0.2218 0.2335 -0.0008 -0.0040 0.0026 -182 598 -503 1.8
H10 0.2955 -0.0737 0.1620 -0.0002 -0.0007 0.0002 -35 -370 64 -0.1
H11 0.0493 -0.0407 0.1930 0.0002 0.0002 -0.0004 -2 94 10 0.0
H12 0.0187 -0.1834 0.0899 0.0011 -0.0036 -0.0019 828 1229 384 2.1
H13 0.0911 0.1327 -0.2077 -0.0003 -0.0013 0.0003 55 121 -52 0.1
H14 -0.0454 0.2277 -0.1467 0.0006 -0.0003 0.0008 -54 344 136 0.0
H15 -0.0737 0.0900 -0.2486 0.0006 0.0024 0.0013 -342 -216 -380 0.6
H16 -0.2408 0.1880 -0.0353 -0.0011 0.0012 -0.0041 256 852 132 -0.1
H17 -0.2683 0.0440 -0.1368 0.0015 -0.0015 -0.0016 104 340 579 0.6
H18 -0.3270 0.0458 0.0343 -0.0013 0.0000 0.0014 1012 581 -836 1.2

Sum of the work: 29.4 kJ/mol. Energy above the relaxed shape: 29.7 kJ/mol

## CC/C=N\O

atom x y z dx dy dz Fx Fy Fz work
C1 -0.1093 -0.0375 -0.0895 0.0000 0.0000 0.0000 -74 -47 -22 0.0
C2 0.0206 0.0413 -0.0712 0.0000 0.0000 0.0000 213 -375 717 0.0
C3 0.0351 0.0913 0.0690 0.0000 0.0000 0.0000 1574 -1070 5106 0.0
N4 0.0933 0.0058 0.1987 0.0134 -0.0197 0.0299 -4082 7307 -6706 199.6
O5 0.1174 -0.1046 0.1309 0.0000 0.0000 0.0000 1483 -3346 1350 0.0
H6 -0.1193 -0.0713 -0.1925 0.0000 0.0000 0.0000 14 -18 -22 0.0
H7 -0.1102 -0.1245 -0.0243 0.0000 0.0000 0.0000 -9 -7 7 0.0
H8 -0.1960 0.0241 -0.0657 0.0000 0.0000 0.0000 42 -5 8 0.0
H9 0.0221 0.1267 -0.1389 0.0000 0.0000 0.0000 38 70 119 0.0
H10 0.1057 -0.0222 -0.0952 0.0000 0.0000 0.0000 42 -73 -77 0.0
H11 0.0037 0.1917 0.0949 0.0000 0.0000 0.0000 62 -104 191 0.0
H12 0.1504 -0.1406 0.2135 0.0000 0.0000 0.0000 697 -2330 -672 0.0

Sum of the work: 199.6 kJ/mol. Energy above the relaxed shape: 276.7 kJ/mol